Geometry (calculated, gas phase, Å, at the energy minimum)

**CN(C)C/C=C/CC=O, C7H13NO**

22
CN(C)C/C=C/CC=O
H -1.056 1.399 1.542
C -0.815 -0.399 0.439
H -0.711 -1.115 1.249
H 1.694 -0.229 -0.222
H -1.496 -2.864 -0.206
N 0.960 1.075 1.242
H -0.556 1.641 -0.137
C -1.678 -2.199 -1.055
H 0.549 2.619 2.587
H 2.915 0.762 0.588
H 1.137 3.184 1.007
C 1.236 2.397 1.772
H 1.855 1.485 -0.642
H -1.339 -0.082 -1.559
C -0.411 1.006 0.753
C -1.269 -0.797 -0.747
H -2.752 -2.270 -1.262
H 2.253 2.429 2.161
C 1.904 0.758 0.184
O -0.188 -2.188 -2.944
C -0.980 -2.783 -2.257
H -1.250 -3.829 -2.492

Rotational constants (GHz): 3.733, 0.660, 0.590

**CN(C)C/C=C\CC=O, C7H13NO**

22
CN(C)C/C=C\CC=O
H -0.935 -0.198 -1.620
C -1.878 0.839 0.967
H -2.200 -1.157 1.845
C 1.874 -0.672 0.094
O -1.270 2.096 2.925
H 0.672 1.285 -2.316
C -1.714 -0.652 1.019
C 1.432 0.700 -1.799
C -0.922 1.485 1.944
N 0.854 0.077 -0.622
H 0.144 1.341 1.702
H 2.302 -1.480 -0.521
H 1.448 -1.112 0.994
H 0.113 -1.613 -1.659
H -0.921 -2.444 0.316
H 1.840 -0.039 -2.506
C -0.985 -1.374 0.163
H -1.632 1.211 -0.029
H 2.238 1.368 -1.499
C -0.249 -0.796 -1.015
H 2.679 -0.000 0.386
H -2.891 1.135 1.234

Rotational constants (GHz): 2.338, 0.968, 0.829